**Calculated conformers of CN(Cc1ccc(Cl)cc1)C(=O)CC=O (gas phase, atoms numbered as in the SMILES, hydrogens last, from a machine-learned potential, ±0.004 eV)**

conformer: shape | ΔE (eV)
1: C1-N2-C3-C4 77°; N2-C3-C4-C5 -111°; C1-N2-C11-O12 -172°; N2-C11-C13-C14 -85°; C11-C13-C14-O15 119° | 0.000
2: C1-N2-C3-C4 -78°; N2-C3-C4-C5 -73°; C1-N2-C11-O12 171°; N2-C11-C13-C14 83°; C11-C13-C14-O15 -120° | 0.001
3: C1-N2-C3-C4 -72°; N2-C3-C4-C5 -75°; C1-N2-C11-O12 170°; N2-C11-C13-C14 -75°; C11-C13-C14-O15 118° | 0.002
4: C1-N2-C3-C4 63°; N2-C3-C4-C5 -128°; C1-N2-C11-O12 -168°; N2-C11-C13-C14 -78°; C11-C13-C14-O15 6° | 0.015
5: C1-N2-C3-C4 -75°; N2-C3-C4-C5 108°; C1-N2-C11-O12 172°; N2-C11-C13-C14 -173°; C11-C13-C14-O15 131° | 0.029